## Calculated reaction thermochemistry (isolated molecules, 298.15 K, from a machine-learned potential, ±3 kJ/mol)

| reaction | type | reaction enthalpy (kJ/mol) |
| --- | --- | --- |
| NNC1CSCC1Nc1nc(C(=O)CC(=O)O)no1 + CO (methanol) = COC(=O)CC(=O)c1noc(NC2CSCC2NN)n1 + O (water) | esterification with methanol | -4 |
| NNC1CSCC1Nc1nc(C(=O)CC(=O)O)no1 + CO (methanol) = COC(O)(CC(=O)O)c1noc(NC2CSCC2NN)n1 | addition of methanol to the carbonyl group | -50 |
| NNC1CSCCCN1 + OO (hydrogen peroxide) = NNC1CS(=O)CCCN1 + O (water) | oxidation of the sulfur atom with hydrogen peroxide | -207 |
| NNC1CSCCCN1 + ClCl (chlorine) = NNC1CSCCC(Cl)N1 + Cl (hydrogen chloride) | chlorination of a saturated carbon | -144 |
| NNC1Cc2nonc21 + ClCl (chlorine) = NNC1(Cl)Cc2nonc21 + Cl (hydrogen chloride) | chlorination of a saturated carbon | -131 |
| NNC1Cc2nonc21 + ClCl (chlorine) = NNC1c2nonc2C1Cl + Cl (hydrogen chloride) | chlorination of a saturated carbon | -110 |
| NNC1NCCC(C(=O)O)CS1 + CN (methylamine) = CNC(=O)C1CCNC(NN)SC1 + O (water) | condensation of the acid with methylamine | -21 |
| NNC1NCCC(C(=O)O)CS1 + OO (hydrogen peroxide) = NNC1NCCC(C(=O)O)CS1=O + O (water) | oxidation of the sulfur atom with hydrogen peroxide | -205 |
| NNC1NCCN1 + ClCl (chlorine) = NNC1NCC(Cl)N1 + Cl (hydrogen chloride) | chlorination of a saturated carbon | -153 |
| NNC1OCSC1NO + ClCl (chlorine) = NNC1(Cl)OCSC1NO + Cl (hydrogen chloride) | chlorination of a saturated carbon | -148 |
| NNC1OCSC1NO + ClCl (chlorine) = NNC1OCSC1(Cl)NO + Cl (hydrogen chloride) | chlorination of a saturated carbon | -116 |